Deprotonation enthalpies, calculated (isolated molecules, 298.15 K, ±2 kJ/mol)

NC(=O)c1ccc(Cc2ccccc2)o1

{"ion_formed": "[NH-]C(=O)c1ccc(Cc2ccccc2)o1", "atom": "N", "deprotonation_enthalpy_kj_per_mol": 1492}

Nc1cncc(C2CC2)c1

{"ion_formed": "[NH-]c1cncc(C2CC2)c1", "atom": "N", "deprotonation_enthalpy_kj_per_mol": 1512}

C=Cc1cccc(C=CCC=O)c1

{"ion_formed": "C=Cc1cccc(C=C[CH-]C=O)c1", "atom": "C", "deprotonation_enthalpy_kj_per_mol": 1423}

CCN1CC(C2CC2)CC1=O

{"ion_formed": "CCN1CC(C2CC2)[CH-]C1=O", "atom": "C", "deprotonation_enthalpy_kj_per_mol": 1561}

CC(F)C(=O)O

{"ion_formed": "CC(F)C(=O)[O-]", "atom": "O", "deprotonation_enthalpy_kj_per_mol": 1415}
{"ion_formed": "C[C-](F)C(=O)O", "atom": "C", "deprotonation_enthalpy_kj_per_mol": 1544}